## Calculated electron affinities of radicals (gas phase, 298.15 K, from a machine-learned potential, ±1.8 kJ/mol)

{"radical": "[CH2]S(=O)(=O)[SiH2]OC", "anion": "[CH2-]S(=O)(=O)[SiH2]OC", "electron_affinity_kj_per_mol": 245.2}
{"radical": "CO[SiH2][S]", "anion": "CO[SiH2][S-]", "electron_affinity_kj_per_mol": 297.5}
{"radical": "CO[SiH2][N]C(C)=O", "anion": "CO[SiH2][N-]C(C)=O", "electron_affinity_kj_per_mol": 307.6}